**Reaction enthalpies from bond strengths, computed (isolated molecules, 298.15 K, bond dissociation enthalpies in kcal/mol, ±0.6 kcal/mol)**

O=C1C=CCC(c2ccncc2)C1 + chlorine (ClCl) → Clc1ccncc1 + O=C1C=CCC(Cl)C1; broken C-C in O=C1C=CCC(c2ccncc2)C1 100.7, Cl-Cl in chlorine (ClCl) 57.8; formed C-Cl in Clc1ccncc1 96.0, C-Cl in O=C1C=CCC(Cl)C1 84.0; ΔH 158.5 - 180.0 = -21.5 kcal/mol